Geometry, calculated (gas phase, Å, at the energy minimum)

CC(=O)NC(=S)Nc1ccc(N)cc1, C9H11N3OS:

25
CC(=O)NC(=S)Nc1ccc(N)cc1 C9H11N3OS
N -0.23 -4.69 -1.63
H 1.25 5.16 0.73
C 0.14 3.39 0.39
H -0.57 -3.98 0.91
C 0.20 4.85 0.73
N -0.03 2.56 1.46
C 0.18 -1.03 -1.43
C -0.13 -3.40 -1.11
H -0.23 5.08 1.70
N -0.00 0.57 0.31
H -0.31 5.41 -0.05
H 0.38 -0.19 -2.09
H 0.30 -2.47 -3.00
H -0.06 -5.42 -0.96
H 0.30 -4.84 -2.47
C -0.05 -0.78 -0.07
C -0.35 -3.15 0.25
O 0.25 2.99 -0.76
H -0.11 2.97 2.38
S -0.28 0.47 3.01
C -0.10 1.15 1.51
C 0.13 -2.31 -1.94
C -0.31 -1.86 0.77
H 0.12 1.24 -0.45
H -0.49 -1.70 1.82

Rotational constants (GHz): 1.290, 0.303, 0.246

CC(=O)NC(=S)Nc1ccccc1, C9H10N2OS:

23
CC(=O)NC(=S)Nc1ccccc1 C9H10N2OS
H -1.27 -1.71 2.58
H 1.68 -1.67 4.35
C -1.30 1.67 -2.95
S -2.70 -0.77 0.65
C 1.09 1.79 -2.77
H 1.27 -3.16 3.50
H -2.22 1.90 -3.47
C -0.20 0.63 -1.08
C 1.03 1.06 -1.59
C -1.37 0.93 -1.76
C -1.06 -0.67 0.87
C 0.75 -1.39 2.47
H -2.32 0.60 -1.38
H 0.82 -0.20 0.50
N -0.55 -1.29 2.03
H 2.04 2.11 -3.15
C 0.92 -2.16 3.75
H 1.94 0.82 -1.06
H -0.00 -2.24 4.32
C -0.09 2.10 -3.45
O 1.70 -0.91 1.88
H -0.05 2.67 -4.37
N -0.12 -0.10 0.12

Rotational constants (GHz): 1.306, 0.410, 0.313

CC(=O)NC(=S)Nc1cccs1, C7H8N2OS2:

20
CC(=O)NC(=S)Nc1cccs1 C7H8N2OS2
C 1.25 3.61 0.74
H -1.78 -3.98 0.97
C -1.42 -2.06 0.17
H -3.17 -3.24 0.20
C -2.10 -3.40 0.11
C 2.23 3.48 -0.20
H -0.11 -2.70 -1.29
N -0.35 -1.93 -0.69
H 2.98 4.20 -0.49
S 2.22 1.94 -0.96
S 1.73 -0.95 -1.97
C 0.86 1.45 -0.01
H -0.38 2.32 1.52
H -0.58 0.08 0.54
H -1.88 -3.95 -0.79
C 0.45 2.44 0.85
H 1.09 4.50 1.32
N 0.22 0.22 -0.08
O -1.78 -1.18 0.93
C 0.51 -0.83 -0.86

Rotational constants (GHz): 1.436, 0.432, 0.333

CC(=O)NNC(=S)NC(C)(C)C, C7H15N3OS:

27
CC(=O)NNC(=S)NC(C)(C)C C7H15N3OS
C -0.13 1.29 -2.89
C -1.22 0.26 -2.93
H -0.24 -2.35 0.15
H -2.20 0.74 -2.94
C 0.49 -0.22 2.78
S -2.37 0.77 1.15
H 0.02 -2.76 1.85
H 2.36 -1.87 1.69
H 0.59 2.79 -1.72
O 0.63 1.52 -3.80
N 0.19 0.31 0.39
H -0.53 0.06 3.04
H -1.11 -0.32 -3.84
C 0.56 -0.75 1.36
H 2.09 -1.47 -0.01
C 2.01 -1.09 1.02
H 1.13 0.65 2.90
C -0.32 -1.98 1.17
H -1.87 2.31 -0.92
H -1.36 -1.75 1.39
N -0.96 1.95 -0.70
C -0.97 0.97 0.27
H 0.91 0.60 -0.26
H 0.82 -1.00 3.47
H -1.19 -0.40 -2.06
N 0.01 1.97 -1.69
H 2.65 -0.22 1.13

Rotational constants (GHz): 1.111, 0.529, 0.431

CC(=O)NNC(=S)NC(C)=O, C5H9N3O2S:

20
CC(=O)NNC(=S)NC(C)=O C5H9N3O2S
H 2.32 -1.53 3.40
N -0.18 -0.08 -0.33
C -0.46 1.04 -2.36
H 2.49 0.20 3.73
C 1.23 -0.25 2.10
S -2.02 -1.84 0.43
H 0.64 0.51 -0.19
H -1.68 -0.52 -1.58
C -0.65 -0.90 0.60
C -1.28 1.16 -3.62
H -1.72 2.15 -3.64
H -0.61 1.07 -4.47
H 1.01 -0.66 4.21
O 1.75 0.54 1.34
H -2.06 0.41 -3.68
C 1.79 -0.58 3.45
H -0.31 -1.58 2.46
O 0.49 1.76 -2.09
N -0.83 0.03 -1.53
N 0.08 -0.94 1.78

Rotational constants (GHz): 1.378, 0.586, 0.414